# Tautomers, calculated (isolated molecules, 298.15 K, ±0.5 kcal/mol)

tautomer A: tautomer B | ΔH (A to B) (kcal/mol) | ΔG (A to B) (kcal/mol)
O=C1CCCCC1C(F)(F)F: OC1=CCCCC1C(F)(F)F | 9.1 | 9.1
O=C1CCCCC1C(F)(F)F: OC1=C(C(F)(F)F)CCCC1 | 6.7 | 6.7
NCc1cc(CF)n[nH]1: NCc1cc(CF)[nH]n1 | 2.2 | 2.0
C#CC1CCCCC1[N+](=O)[O-]: C#CC1CCCCC1=[N+]([O-])O | 12.9 | 12.9